## Calculated deprotonation enthalpies (gas phase, 298.15 K, ±2 kJ/mol)

### CS(=O)(=O)C(N)C(=O)NCC(N)=O

ion formed: atom; deprotonation enthalpy (kJ/mol)
CS(=O)(=O)C(N)C(=O)[N-]CC(N)=O: N; 1396
CS(=O)(=O)[C-](N)C(=O)NCC(N)=O: C; 1427
CS(=O)(=O)C(N)C(=O)NCC([NH-])=O: N; 1439
[CH2-]S(=O)(=O)C(N)C(=O)NCC(N)=O: C; 1495
CS(=O)(=O)C(N)C(=O)N[CH-]C(N)=O: C; 1508

### CC(=O)CC(=O)Nc1ccccc1

CC(=O)[CH-]C(=O)Nc1ccccc1: C; 1392
CC(=O)CC(=O)[N-]c1ccccc1: N; 1438
[CH2-]C(=O)CC(=O)Nc1ccccc1: C; 1448

### CC(=O)NC=NOC(=O)COC(C)=O

CC(=O)[N-]C=NOC(=O)COC(C)=O: N; 1408
[CH2-]C(=O)OCC(=O)ON=CNC(C)=O: C; 1448
[CH2-]C(=O)NC=NOC(=O)COC(C)=O: C; 1482
CC(=O)NC=NOC(=O)[CH-]OC(C)=O: C; 1492